Isomers, calculated (isolated molecules, 298.15 K)

C10H22NOPS (±0.01 eV):

isomer: ΔH relative to the lowest isomer listed (eV)
CS[C@@H](C[P@@](C)[C@H]1C[C@@H](C)C1)NCO: 0.000
CS[C@@H](C[P@@](C)[C@H]1C[C@H](C)C1)NCO: 0.026
CS[C@@H](C[P@](C)[C@H]1C[C@H](C)C1)NCO: 0.034
CS[C@@H](C[P@](C)[C@H]1C[C@@H](C)C1)NCO: 0.036

C14H13NO3 (±0.03 eV):

COC(=O)c1cccc2ccc(NC(C)=O)cc12: 0.000
CC(=O)CCOC(=O)/C=C/c1ccc(C#N)cc1: 1.380
COc1ccc([C@@](O)(C#N)Cc2ccco2)cc1: 2.480